Computed isomers (gas phase, 298.15 K):

**C7H12NO2P (±0.009 eV)**

isomer	enthalpy above the lowest of these (eV)
CP(C)/C(=C\[N+](=O)[O-])C1CC1	0.005
CP(C)/C(=C/[N+](=O)[O-])C1CC1	0.000

**C13H23Cl (±0.01 eV)**

isomer	enthalpy above the lowest of these (eV)
C[C@]1(Cl)CCCCC[C@H]2CCCC[C@@H]21	0.074
C[C@]1(Cl)CCCCC[C@@H]2CCCC[C@@H]21	0.058
C[C@]1(Cl)CCCCC[C@@H]2CCCC[C@H]21	0.032
C[C@]1(Cl)CCCCC[C@H]2CCCC[C@H]21	0.000

**C7H11FO3 (±0.009 eV)**

isomer	enthalpy above the lowest of these (eV)
O=C(/C=C(/O)CCO)CCF	0.325
O=C(/C=C(\O)CCO)CCF	0.000

**C8H10BNO4 (±0.01 eV)**

isomer	enthalpy above the lowest of these (eV)
O/N=C(/CB(O)O)Oc1ccccc1	0.013
O/N=C(\CB(O)O)Oc1ccccc1	0.000

**C3H7N3O (±0.007 eV)**

isomer	enthalpy above the lowest of these (eV)
NC(=O)[C@H]1N[C@H]1N	0.025
NC(=O)[C@H]1N[C@@H]1N	0.000

**C14H20N6O2S (±0.014 eV)**

isomer	enthalpy above the lowest of these (eV)
CS[C@H]1C[C@H](C(=O)Nc2ccn[nH]2)C[C@H]([C@H](O)c2ncn[nH]2)C1	0.089
CS[C@H]1C[C@H](C(=O)Nc2ccn[nH]2)C[C@H]([C@@H](O)c2ncn[nH]2)C1	0.085
CS[C@H]1C[C@H](C(=O)Nc2ccn[nH]2)C[C@@H]([C@@H](O)c2ncn[nH]2)C1	0.000

**C11H14O (±0.02 eV)**

isomer	enthalpy above the lowest of these (eV)
CC#C[C@H]1C=CCC[C@@H]1C(C)=O	1.333
C=CC[C@H](O)Cc1ccccc1	0.000

**C5H7ClO2 (±0.008 eV)**

isomer	enthalpy above the lowest of these (eV)
O/C(=C/Cl)C[C@H]1CO1	0.056
O/C(=C\Cl)C[C@H]1CO1	0.000